Heats of reaction, calculated (isolated molecules, 298.15 K, ±2 kJ/mol):

reaction: type | heat of reaction (kJ/mol)
O=Cc1ccsn1 + hydrogen cyanide (C#N) = N#CC(O)c1ccsn1: addition of hydrogen cyanide to the carbonyl group | -45.3
O=Cc1ccsn1 + hydrogen peroxide (OO) = O=C(O)c1ccsn1 + water (O): oxidation of the C(=O)-H group with hydrogen peroxide | -361.4
O=Cc1ccsn1 + chlorine (ClCl) = O=Cc1nscc1Cl + hydrogen chloride (Cl): chlorination of the aromatic ring | -97.7
O=Cc1ccsn1 + hydroxylamine (NO) = ON=Cc1ccsn1 + water (O): oxime formation | -58.7
O=Cc1ccsn1 + nitric acid (O[N+](=O)[O-]) = O=Cc1cc([N+](=O)[O-])sn1 + water (O): nitration of the aromatic ring with nitric acid | -90.0
O=Cc1ccsn1 + water (O) = OC(O)c1ccsn1: hydration of the carbonyl group | -21.6
O=Cc1ccsn1 + hydrogen ([H][H]) = OCc1ccsn1: hydrogenation of the C=O bond | -71.2
O=Cc1cn[nH]c1 + water (O) = OC(O)c1cn[nH]c1: hydration of the carbonyl group | -15.4
O=Cc1cn[nH]c1 + hydroxylamine (NO) = ON=Cc1cn[nH]c1 + water (O): oxime formation | -57.2
O=Cc1cn[nH]c1 + hydrogen peroxide (OO) = O=C(O)c1cn[nH]c1 + water (O): oxidation of the C(=O)-H group with hydrogen peroxide | -368.9
O=Cc1cn[nH]c1 + nitric acid (O[N+](=O)[O-]) = O=Cc1cn[nH]c1[N+](=O)[O-] + water (O): nitration of the aromatic ring with nitric acid | -97.1
O=Cc1cn[nH]c1 + hydrogen ([H][H]) = OCc1cn[nH]c1: hydrogenation of the C=O bond | -56.6
O=Cc1cn[nH]c1 + methanol (CO) = COC(O)c1cn[nH]c1: addition of methanol to the carbonyl group | -35.7
O=Cc1cn[nH]c1 + hydrogen cyanide (C#N) = N#CC(O)c1cn[nH]c1: addition of hydrogen cyanide to the carbonyl group | -35.2
O=Cc1cn[nH]c1 + chlorine (ClCl) = O=Cc1cn[nH]c1Cl + hydrogen chloride (Cl): chlorination of the aromatic ring | -107.1
O=Cc1cn[nH]n1 + hydroxylamine (NO) = ON=Cc1cn[nH]n1 + water (O): oxime formation | -59.0
O=Cc1cn[nH]n1 + methanol (CO) = COC(O)c1cn[nH]n1: addition of methanol to the carbonyl group | -39.0
O=Cc1cn[nH]n1 + water (O) = OC(O)c1cn[nH]n1: hydration of the carbonyl group | -17.7
O=Cc1cn[nH]n1 + hydrogen cyanide (C#N) = N#CC(O)c1cn[nH]n1: addition of hydrogen cyanide to the carbonyl group | -37.7
O=Cc1cn[nH]n1 + nitric acid (O[N+](=O)[O-]) = O=Cc1n[nH]nc1[N+](=O)[O-] + water (O): nitration of the aromatic ring with nitric acid | -73.7
O=Cc1cn[nH]n1 + hydrogen ([H][H]) = OCc1cn[nH]n1: hydrogenation of the C=O bond | -66.5
O=Cc1cn[nH]n1 + chlorine (ClCl) = O=Cc1n[nH]nc1Cl + hydrogen chloride (Cl): chlorination of the aromatic ring | -100.5
O=Cc1cncc(C(F)F)n1 + nitric acid (O[N+](=O)[O-]) = O=Cc1cnc([N+](=O)[O-])c(C(F)F)n1 + water (O): nitration of the aromatic ring with nitric acid | -83.9
O=Cc1cncc(C(F)F)n1 + hydrogen peroxide (OO) = O=C(O)c1cncc(C(F)F)n1 + water (O): oxidation of the C(=O)-H group with hydrogen peroxide | -361.6
O=Cc1cncc(C(F)F)n1 + nitric acid (O[N+](=O)[O-]) = O=Cc1nc(C(F)F)cnc1[N+](=O)[O-] + water (O): nitration of the aromatic ring with nitric acid | -82.4
O=Cc1cncc(C(F)F)n1 + hydrogen ([H][H]) = OCc1cncc(C(F)F)n1: hydrogenation of the C=O bond | -76.1
O=Cc1cncc(C(F)F)n1 + hydroxylamine (NO) = ON=Cc1cncc(C(F)F)n1 + water (O): oxime formation | -61.3
O=Cc1cncc(C(F)F)n1 + hydrogen cyanide (C#N) = N#CC(O)c1cncc(C(F)F)n1: addition of hydrogen cyanide to the carbonyl group | -45.8
O=Cc1cncc(C(F)F)n1 + chlorine (ClCl) = O=Cc1cnc(Cl)c(C(F)F)n1 + hydrogen chloride (Cl): chlorination of the aromatic ring | -113.9
O=Cc1cncc(C(F)F)n1 + water (O) = OC(O)c1cncc(C(F)F)n1: hydration of the carbonyl group | -27.0
O=Cc1cnn[nH]1 + water (O) = OC(O)c1cnn[nH]1: hydration of the carbonyl group | -19.9
O=Cc1cnn[nH]1 + chlorine (ClCl) = O=Cc1[nH]nnc1Cl + hydrogen chloride (Cl): chlorination of the aromatic ring | -107.6
O=Cc1cnn[nH]1 + methylamine (CN) = CN=Cc1cnn[nH]1 + water (O): imine formation with methylamine | -31.4
O=Cc1cnn[nH]1 + nitric acid (O[N+](=O)[O-]) = O=Cc1[nH]nnc1[N+](=O)[O-] + water (O): nitration of the aromatic ring with nitric acid | -91.5
O=Cc1cnn[nH]1 + hydrogen cyanide (C#N) = N#CC(O)c1cnn[nH]1: addition of hydrogen cyanide to the carbonyl group | -31.8
O=Cc1cnn[nH]1 + hydroxylamine (NO) = ON=Cc1cnn[nH]1 + water (O): oxime formation | -62.9
O=Cc1cnn[nH]1 + methane (C) = formaldehyde (C=O) + Cc1cnn[nH]1: exchange of groups with methane | 42.6
O=Cc1cnn[nH]1 + hydrogen ([H][H]) = OCc1cnn[nH]1: hydrogenation of the C=O bond | -65.2
O=Cc1cnnnc1 + hydroxylamine (NO) = ON=Cc1cnnnc1 + water (O): oxime formation | -65.3
O=Cc1cnnnc1 + hydrogen peroxide (OO) = O=C(O)c1cnnnc1 + water (O): oxidation of the C(=O)-H group with hydrogen peroxide | -368.1
O=Cc1cnnnc1 + nitric acid (O[N+](=O)[O-]) = O=Cc1cnnnc1[N+](=O)[O-] + water (O): nitration of the aromatic ring with nitric acid | -84.3
O=Cc1cnnnc1 + hydrogen cyanide (C#N) = N#CC(O)c1cnnnc1: addition of hydrogen cyanide to the carbonyl group | -41.5
O=Cc1cnnnc1 + methylamine (CN) = CN=Cc1cnnnc1 + water (O): imine formation with methylamine | -35.9
O=Cc1cnnnc1 + methanol (CO) = COC(O)c1cnnnc1: addition of methanol to the carbonyl group | -51.7
O=Cc1cnnnc1 + water (O) = OC(O)c1cnnnc1: hydration of the carbonyl group | -30.5
O=Cc1cnnnc1 + methane (C) = formaldehyde (C=O) + Cc1cnnnc1: exchange of groups with methane | 27.4